Isomers (calculated, isolated molecules, 298.15 K, machine-learned potential, ±1 kJ/mol)

C16H23N3O2

isomer: relative enthalpy (kJ/mol)
C[C@H]1CNC[C@@H](/C=C/c2nc(NO)cc3c2OCCC3)C1: 0
C[C@H]1CNC[C@@H](/C=C\c2nc(NO)cc3c2OCCC3)C1: 2
C[C@H]1CNC[C@H](/C=C/c2nc(NO)cc3c2OCCC3)C1: 4
C[C@H]1CNC[C@H](/C=C\c2nc(NO)cc3c2OCCC3)C1: 10

C8H11NO2

CC#C/C=C\OCNC(C)=O: 0
CC#C/C=C/OCNC(C)=O: 1

C8H8ClFN4O

CC(=O)N[C@]1(Cl)C[C@H](F)c2cnnnc21: 0
CC(=O)N[C@]1(Cl)C[C@@H](F)c2cnnnc21: 6